# Effects of one substituent, computed (isolated molecules, 298.15 K, ±2 kJ/mol)

## Bond dissociation enthalpy

substituent: molecule, product, bond dissociation enthalpy (kJ/mol)
ethyl: CCCNC(=O)OCN(C)C, CCCNC([O])=O + [CH2]N(C)C, 358
H: CNC(=O)OCN(C)C, CNC([O])=O + [CH2]N(C)C, 358
fluoro: CN(C)COC(=O)NCF, [CH2]N(C)C + [O]C(=O)NCF, 363
cyano: CN(C)COC(=O)NCC#N, [CH2]N(C)C + N#CCNC([O])=O, 369
methylthio: CSCNC(=O)OCN(C)C, CSCNC([O])=O + [CH2]N(C)C, 362
phenyl: CN(C)COC(=O)NCc1ccccc1, [CH2]N(C)C + [O]C(=O)NCc1ccccc1, 360
ethynyl: C#CCNC(=O)OCN(C)C, C#CCNC([O])=O + [CH2]N(C)C, 362
nitro: CN(C)COC(=O)NC[N+](=O)[O-], [CH2]N(C)C + [O]C(=O)NC[N+](=O)[O-], 372
hydroxymethyl: CN(C)COC(=O)NCCO, [CH2]N(C)C + [O]C(=O)NCCO, 361
chloro: CN(C)COC(=O)NCCl, [CH2]N(C)C + [O]C(=O)NCCl, 364
aminomethyl: CN(C)COC(=O)NCCN, [CH2]N(C)C + NCCNC([O])=O, 350
methyl: CCNC(=O)OCN(C)C, CCNC([O])=O + [CH2]N(C)C, 359
benzyl: CN(C)COC(=O)NCCc1ccccc1, [CH2]N(C)C + [O]C(=O)NCCc1ccccc1, 359
acetoxy: CC(=O)OCNC(=O)OCN(C)C, CC(=O)OCNC([O])=O + [CH2]N(C)C, 363
tert-butyl: CN(C)COC(=O)NCC(C)(C)C, [CH2]N(C)C + CC(C)(C)CNC([O])=O, 358
mercapto: CN(C)COC(=O)NCS, [CH2]N(C)C + [O]C(=O)NCS, 362
isopropyl: CC(C)CNC(=O)OCN(C)C, CC(C)CNC([O])=O + [CH2]N(C)C, 354
acetamido: CC(=O)NCNC(=O)OCN(C)C, CC(=O)NCNC([O])=O + [CH2]N(C)C, 360
trifluoromethyl: CN(C)COC(=O)NCC(F)(F)F, [CH2]N(C)C + [O]C(=O)NCC(F)(F)F, 366
carbamoyl: CN(C)COC(=O)NCC(N)=O, [CH2]N(C)C + NC(=O)CNC([O])=O, 364
formyl: CN(C)COC(=O)NCC=O, [CH2]N(C)C + [O]C(=O)NCC=O, 359
acetyl: CC(=O)CNC(=O)OCN(C)C, CC(=O)CNC([O])=O + [CH2]N(C)C, 357
methoxycarbonyl: COC(=O)CNC(=O)OCN(C)C, COC(=O)CNC([O])=O + [CH2]N(C)C, 356
bromo: CN(C)COC(=O)NCBr, [CH2]N(C)C + [O]C(=O)NCBr, 365
amino: CN(C)COC(=O)NCN, [CH2]N(C)C + NCNC([O])=O, 358
methoxy: COCNC(=O)OCN(C)C, COCNC([O])=O + [CH2]N(C)C, 358
carboxy: CN(C)COC(=O)NCC(=O)O, [CH2]N(C)C + [O]C(=O)NCC(=O)O, 358
dimethylamino: CN(C)CNC(=O)OCN(C)C, CN(C)CNC([O])=O + [CH2]N(C)C, 357
vinyl: C=CCNC(=O)OCN(C)C, C=CCNC([O])=O + [CH2]N(C)C, 360
methylsulfonyl: CN(C)COC(=O)NCS(C)(=O)=O, [CH2]N(C)C + CS(=O)(=O)CNC([O])=O, 370
hydroxy: CN(C)COC(=O)NCO, [CH2]N(C)C + [O]C(=O)NCO, 363
cyclopropyl: CN(C)COC(=O)NCC1CC1, [CH2]N(C)C + [O]C(=O)NCC1CC1, 358

## Deprotonation enthalpy

substituent: molecule, product, deprotonation enthalpy (kJ/mol)
H: O=CCC(=O)Nc1ccccc1, O=C[CH-]C(=O)Nc1ccccc1, 1379
methyl: Cc1cccc(NC(=O)CC=O)c1, Cc1cccc(NC(=O)[CH-]C=O)c1, 1381
acetoxy: CC(=O)Oc1cccc(NC(=O)CC=O)c1, CC(=O)Oc1cccc(NC(=O)[CH-]C=O)c1, 1370
acetamido: CC(=O)Nc1cccc(NC(=O)CC=O)c1, CC(=O)Nc1cccc(NC(=O)[CH-]C=O)c1, 1367
methylthio: CSc1cccc(NC(=O)CC=O)c1, CSc1cccc(NC(=O)[CH-]C=O)c1, 1370
acetyl: CC(=O)c1cccc(NC(=O)CC=O)c1, CC(=O)c1cccc(NC(=O)[CH-]C=O)c1, 1359
formyl: O=CCC(=O)Nc1cccc(C=O)c1, O=C[CH-]C(=O)Nc1cccc(C=O)c1, 1356
vinyl: C=Cc1cccc(NC(=O)CC=O)c1, C=Cc1cccc(NC(=O)[CH-]C=O)c1, 1375
cyano: N#Cc1cccc(NC(=O)CC=O)c1, N#Cc1cccc(NC(=O)[CH-]C=O)c1, 1348
ethyl: CCc1cccc(NC(=O)CC=O)c1, CCc1cccc(NC(=O)[CH-]C=O)c1, 1380
nitro: O=CCC(=O)Nc1cccc([N+](=O)[O-])c1, O=C[CH-]C(=O)Nc1cccc([N+](=O)[O-])c1, 1348
carboxy: O=CCC(=O)Nc1cccc(C(=O)O)c1, O=C[CH-]C(=O)Nc1cccc(C(=O)O)c1, 1364
mercapto: O=CCC(=O)Nc1cccc(S)c1, O=C[CH-]C(=O)Nc1cccc(S)c1, 1367
chloro: O=CCC(=O)Nc1cccc(Cl)c1, O=C[CH-]C(=O)Nc1cccc(Cl)c1, 1364
tert-butyl: CC(C)(C)c1cccc(NC(=O)CC=O)c1, CC(C)(C)c1cccc(NC(=O)[CH-]C=O)c1, 1378
methoxycarbonyl: COC(=O)c1cccc(NC(=O)CC=O)c1, COC(=O)c1cccc(NC(=O)[CH-]C=O)c1, 1368
dimethylamino: CN(C)c1cccc(NC(=O)CC=O)c1, CN(C)c1cccc(NC(=O)[CH-]C=O)c1, 1384
methoxy: COc1cccc(NC(=O)CC=O)c1, COc1cccc(NC(=O)[CH-]C=O)c1, 1375
bromo: O=CCC(=O)Nc1cccc(Br)c1, O=C[CH-]C(=O)Nc1cccc(Br)c1, 1362
ethynyl: C#Cc1cccc(NC(=O)CC=O)c1, C#Cc1cccc(NC(=O)[CH-]C=O)c1, 1369
phenyl: O=CCC(=O)Nc1cccc(-c2ccccc2)c1, O=C[CH-]C(=O)Nc1cccc(-c2ccccc2)c1, 1373
trifluoromethyl: O=CCC(=O)Nc1cccc(C(F)(F)F)c1, O=C[CH-]C(=O)Nc1cccc(C(F)(F)F)c1, 1357
fluoro: O=CCC(=O)Nc1cccc(F)c1, O=C[CH-]C(=O)Nc1cccc(F)c1, 1366
cyclopropyl: O=CCC(=O)Nc1cccc(C2CC2)c1, O=C[CH-]C(=O)Nc1cccc(C2CC2)c1, 1380
amino: Nc1cccc(NC(=O)CC=O)c1, Nc1cccc(NC(=O)[CH-]C=O)c1, 1382
isopropyl: CC(C)c1cccc(NC(=O)CC=O)c1, CC(C)c1cccc(NC(=O)[CH-]C=O)c1, 1379
aminomethyl: NCc1cccc(NC(=O)CC=O)c1, NCc1cccc(NC(=O)[CH-]C=O)c1, 1372
hydroxy: O=CCC(=O)Nc1cccc(O)c1, O=C[CH-]C(=O)Nc1cccc(O)c1, 1372
hydroxymethyl: O=CCC(=O)Nc1cccc(CO)c1, O=C[CH-]C(=O)Nc1cccc(CO)c1, 1369
carbamoyl: NC(=O)c1cccc(NC(=O)CC=O)c1, NC(=O)c1cccc(NC(=O)[CH-]C=O)c1, 1357
methylsulfonyl: CS(=O)(=O)c1cccc(NC(=O)CC=O)c1, CS(=O)(=O)c1cccc(NC(=O)[CH-]C=O)c1, 1349

substituent: molecule, product, deprotonation enthalpy (kJ/mol)
phenyl: CS(=O)(=O)c1nc(-c2ccccc2)c[nH]1, CS(=O)(=O)c1nc(-c2ccccc2)c[n-]1, 1373
dimethylamino: CN(C)c1c[nH]c(S(C)(=O)=O)n1, CN(C)c1c[n-]c(S(C)(=O)=O)n1, 1398
acetamido: CC(=O)Nc1c[nH]c(S(C)(=O)=O)n1, CC(=O)Nc1c[n-]c(S(C)(=O)=O)n1, 1377
methylsulfonyl: CS(=O)(=O)c1c[nH]c(S(C)(=O)=O)n1, CS(=O)(=O)c1c[n-]c(S(C)(=O)=O)n1, 1328
carbamoyl: CS(=O)(=O)c1nc(C(N)=O)c[nH]1, CS(=O)(=O)c1nc(C(N)=O)c[n-]1, 1356
isopropyl: CC(C)c1c[nH]c(S(C)(=O)=O)n1, CC(C)c1c[n-]c(S(C)(=O)=O)n1, 1395
methoxycarbonyl: COC(=O)c1c[nH]c(S(C)(=O)=O)n1, COC(=O)c1c[n-]c(S(C)(=O)=O)n1, 1355
trifluoromethyl: CS(=O)(=O)c1nc(C(F)(F)F)c[nH]1, CS(=O)(=O)c1nc(C(F)(F)F)c[n-]1, 1343
bromo: CS(=O)(=O)c1nc(Br)c[nH]1, CS(=O)(=O)c1nc(Br)c[n-]1, 1350
ethyl: CCc1c[nH]c(S(C)(=O)=O)n1, CCc1c[n-]c(S(C)(=O)=O)n1, 1397
carboxy: CS(=O)(=O)c1nc(C(=O)O)c[nH]1, CS(=O)(=O)c1nc(C(=O)O)c[n-]1, 1328
tert-butyl: CC(C)(C)c1c[nH]c(S(C)(=O)=O)n1, CC(C)(C)c1c[n-]c(S(C)(=O)=O)n1, 1394
vinyl: C=Cc1c[nH]c(S(C)(=O)=O)n1, C=Cc1c[n-]c(S(C)(=O)=O)n1, 1380
mercapto: CS(=O)(=O)c1nc(S)c[nH]1, CS(=O)(=O)c1nc(S)c[n-]1, 1366
methoxy: COc1c[nH]c(S(C)(=O)=O)n1, COc1c[n-]c(S(C)(=O)=O)n1, 1389
formyl: CS(=O)(=O)c1nc(C=O)c[nH]1, CS(=O)(=O)c1nc(C=O)c[n-]1, 1342
hydroxy: CS(=O)(=O)c1nc(O)c[nH]1, CS(=O)(=O)c1nc(O)c[n-]1, 1383
aminomethyl: CS(=O)(=O)c1nc(CN)c[nH]1, CS(=O)(=O)c1nc(CN)c[n-]1, 1384
cyano: CS(=O)(=O)c1nc(C#N)c[nH]1, CS(=O)(=O)c1nc(C#N)c[n-]1, 1318
amino: CS(=O)(=O)c1nc(N)c[nH]1, CS(=O)(=O)c1nc(N)c[n-]1, 1399
fluoro: CS(=O)(=O)c1nc(F)c[nH]1, CS(=O)(=O)c1nc(F)c[n-]1, 1363
ethynyl: C#Cc1c[nH]c(S(C)(=O)=O)n1, C#Cc1c[n-]c(S(C)(=O)=O)n1, 1357
benzyl: CS(=O)(=O)c1nc(Cc2ccccc2)c[nH]1, CS(=O)(=O)c1nc(Cc2ccccc2)c[n-]1, 1388
hydroxymethyl: CS(=O)(=O)c1nc(CO)c[nH]1, CS(=O)(=O)c1nc(CO)c[n-]1, 1373
methylthio: CSc1c[nH]c(S(C)(=O)=O)n1, CSc1c[n-]c(S(C)(=O)=O)n1, 1372
H: CS(=O)(=O)c1ncc[nH]1, CS(=O)(=O)c1ncc[n-]1, 1387
methyl: Cc1c[nH]c(S(C)(=O)=O)n1, Cc1c[n-]c(S(C)(=O)=O)n1, 1400
chloro: CS(=O)(=O)c1nc(Cl)c[nH]1, CS(=O)(=O)c1nc(Cl)c[n-]1, 1353
nitro: CS(=O)(=O)c1nc([N+](=O)[O-])c[nH]1, CS(=O)(=O)c1nc([N+](=O)[O-])c[n-]1, 1314
cyclopropyl: CS(=O)(=O)c1nc(C2CC2)c[nH]1, CS(=O)(=O)c1nc(C2CC2)c[n-]1, 1394
acetoxy: CC(=O)Oc1c[nH]c(S(C)(=O)=O)n1, CC(=O)Oc1c[n-]c(S(C)(=O)=O)n1, 1365
acetyl: CC(=O)c1c[nH]c(S(C)(=O)=O)n1, CC(=O)c1c[n-]c(S(C)(=O)=O)n1, 1352